Vibrations, computed (isolated molecules, harmonic)

Oc1ccc(O)nn1, C4H4N2O2

Frequencies (harmonic, cm-1): 146, 342, 349, 444, 462, 475, 508, 511, 587, 654, 770, 802, 855, 862, 991, 1046, 1115, 1188, 1224, 1240, 1336, 1368, 1477, 1503, 1641, 1660, 3217, 3230, 3779, 3780
Zero-point energy: 2.329 eV
Entropy at 298.15 K (vibrations below 60 cm^-1 counted as 60): 322.5 J/(mol K)
Rotational constants (GHz): 5.881, 1.620, 1.270

CC(=O)C=C=CC[N+](=O)[O-], C6H7NO3

Frequencies (harmonic, cm-1): 28, 33, 59, 91, 132, 145, 210, 292, 363, 464, 482, 532, 558, 587, 653, 720, 800, 813, 900, 929, 952, 1014, 1048, 1070, 1129, 1217, 1254, 1278, 1340, 1399, 1403, 1437, 1474, 1481, 1484, 1617, 1751, 2013, 3047, 3113, 3117, 3171, 3173, 3183, 3193
Zero-point energy: 3.419 eV
Entropy at 298.15 K (vibrations below 60 cm^-1 counted as 60): 431.5 J/(mol K)
Rotational constants (GHz): 2.890, 0.648, 0.569

C=C(C)/C=C\[C@@H]1C[C@@H]1P(C)C, C10H17P

Frequencies (harmonic, cm-1): 27, 54, 65, 96, 127, 178, 190, 203, 211, 218, 254, 274, 311, 350, 368, 417, 451, 586, 655, 664, 698, 718, 728, 786, 806, 826, 856, 876, 893, 910, 918, 933, 966, 980, 987, 998, 1028, 1063, 1070, 1073, 1130, 1167, 1211, 1273, 1279, 1313, 1313, 1330, 1351, 1412, 1445, 1467, 1467, 1469, 1476, 1482, 1488, 1491, 1502, 1675, 1689, 3020, 3023, 3031, 3093, 3108, 3110, 3110, 3124, 3126, 3128, 3133, 3137, 3145, 3163, 3177, 3228, 3236
Zero-point energy: 6.592 eV
Entropy at 298.15 K (vibrations below 60 cm^-1 counted as 60): 485.5 J/(mol K)
Rotational constants (GHz): 1.861, 0.483, 0.437

C=C(C)/C=C\[C@@H]1C[C@H]1P(C)C, C10H17P

Frequencies (harmonic, cm-1): 20, 44, 55, 80, 153, 167, 195, 199, 232, 246, 279, 300, 311, 347, 350, 404, 450, 561, 676, 692, 700, 725, 729, 784, 810, 824, 860, 873, 892, 905, 914, 955, 965, 974, 995, 998, 1035, 1067, 1068, 1087, 1113, 1159, 1220, 1273, 1294, 1314, 1329, 1349, 1369, 1405, 1438, 1465, 1468, 1477, 1478, 1480, 1490, 1495, 1512, 1650, 1692, 3023, 3026, 3036, 3103, 3112, 3112, 3116, 3122, 3124, 3126, 3127, 3137, 3146, 3153, 3224, 3232, 3237
Zero-point energy: 6.605 eV
Entropy at 298.15 K (vibrations below 60 cm^-1 counted as 60): 485.1 J/(mol K)
Rotational constants (GHz): 1.884, 0.427, 0.386

O=CN(Cc1ccncc1)C[N+](=O)[O-], C8H9N3O3

Frequencies (harmonic, cm-1): 18, 31, 46, 57, 81, 156, 212, 259, 284, 341, 363, 382, 393, 479, 520, 567, 594, 674, 706, 714, 756, 814, 844, 888, 898, 944, 978, 998, 1007, 1008, 1029, 1046, 1090, 1107, 1211, 1234, 1246, 1252, 1266, 1335, 1349, 1358, 1395, 1402, 1431, 1447, 1452, 1462, 1500, 1532, 1616, 1631, 1649, 1772, 3010, 3048, 3094, 3110, 3176, 3177, 3184, 3192, 3195
Zero-point energy: 4.774 eV
Entropy at 298.15 K (vibrations below 60 cm^-1 counted as 60): 471.8 J/(mol K)
Rotational constants (GHz): 1.198, 0.412, 0.354

CS(=O)(=O)[C@@H](Br)Cc1ccncc1, C8H10BrNO2S

Frequencies (harmonic, cm-1): 28, 46, 55, 74, 138, 167, 186, 209, 238, 272, 338, 355, 375, 385, 488, 507, 537, 581, 646, 678, 741, 762, 795, 823, 867, 886, 940, 975, 981, 985, 1004, 1009, 1051, 1092, 1105, 1154, 1180, 1203, 1238, 1248, 1264, 1292, 1353, 1364, 1374, 1385, 1447, 1457, 1463, 1488, 1532, 1613, 1648, 3054, 3065, 3108, 3122, 3166, 3170, 3174, 3186, 3192, 3198
Zero-point energy: 4.740 eV
Entropy at 298.15 K (vibrations below 60 cm^-1 counted as 60): 483.5 J/(mol K)
Rotational constants (GHz): 0.977, 0.333, 0.279